## Computed geometry and vibrations of C#CCC/C=C/N, C6H9N (gas phase, Å, at the energy minimum)

Vibrational wavenumbers, cm⁻¹: 62, 81, 132, 202, 271, 336, 358, 380, 450, 581, 642, 646, 665, 767, 813, 947, 964, 992, 1043, 1065, 1136, 1180, 1251, 1284, 1316, 1339, 1366, 1400, 1482, 1497, 1656, 1739, 2174, 3034, 3046, 3075, 3096, 3132, 3166, 3466, 3560, 3664
Zero-point energy: 85.0 kcal/mol
Entropy at 298.15 K (vibrations below 60 cm^-1 counted as 60): 373.1 J/(mol K)
Rotational constants (GHz): 15.469, 0.865, 0.856

16
C#CCC/C=C/N C6H9N
H 2.29 -0.86 -2.67
H -0.01 -1.06 1.38
H -3.48 0.84 3.36
C -0.02 -0.24 0.66
C -1.48 0.07 0.31
H -1.52 0.91 -0.38
H -1.92 -0.78 -0.21
H 0.42 0.62 1.16
N 2.67 -0.18 -2.03
C -2.29 0.37 1.49
C -2.92 0.62 2.49
C 1.83 0.13 -0.97
H 2.12 1.02 -0.42
H 3.03 0.62 -2.52
C 0.78 -0.59 -0.55
H 0.50 -1.48 -1.11